## Bond strengths (computed, isolated molecules, 298.15 K, from a machine-learned potential, ±1.9 kJ/mol)

### C[Si](C)(C)C1=CCC1

bond: radicals formed; bond dissociation enthalpy (kJ/mol)
C-Si: [CH3] (methyl radical) + C[Si](C)C1=CCC1; 376.6
C-Si: C[Si](C)C + [C]1=CCC1; 429.7
C-H: [CH2][Si](C)(C)C1=CCC1 + [H] (hydrogen atom); 424.3
C-H: C[Si](C)(C)C1=[C]CC1 + [H] (hydrogen atom); 458.4
C-H: C[Si](C)(C)C1=C[CH]C1 + [H] (hydrogen atom); 368.5
C-H: C[Si](C)(C)C1=CC[CH]1 + [H] (hydrogen atom); 379.0

### C[Si](C)(C)C1C=CC1

C-Si: [CH3] (methyl radical) + C[Si](C)C1C=CC1; 387.6
C-Si: C[Si](C)C + [CH]1C=CC1; 338.9
C-H: [CH2][Si](C)(C)C1C=CC1 + [H] (hydrogen atom); 423.0
C-H: C[Si](C)(C)[C]1C=CC1 + [H] (hydrogen atom); 365.0
C-H: C[Si](C)(C)C1[C]=CC1 + [H] (hydrogen atom); 464.0
C-H: C[Si](C)(C)C1C=[C]C1 + [H] (hydrogen atom); 464.3
C-H: C[Si](C)(C)C1[CH]C=C1 + [H] (hydrogen atom); 377.0

### ClCC1=CCC1

C-Cl: [Cl] (chlorine atom) + [CH2]C1=CCC1; 288.6
C-C: [CH2]Cl + [C]1=CCC1; 426.3
C-H: Cl[CH]C1=CCC1 + [H] (hydrogen atom); 350.5
C-H: ClCC1=[C]CC1 + [H] (hydrogen atom); 468.2
C-H: ClCC1=C[CH]C1 + [H] (hydrogen atom); 379.2
C-H: ClCC1=CC[CH]1 + [H] (hydrogen atom); 387.9

### FC(F)(F)C1=CCC1

C-F: [F] (fluorine atom) + F[C](F)C1=CCC1; 529.9
C-C: F[C](F)F + [C]1=CCC1; 464.7
C-H: FC(F)(F)C1=[C]CC1 + [H] (hydrogen atom); 474.5
C-H: FC(F)(F)C1=C[CH]C1 + [H] (hydrogen atom); 382.6
C-H: FC(F)(F)C1=CC[CH]1 + [H] (hydrogen atom); 389.4

### FC(F)(F)OC1=CCC1

C-F: [F] (fluorine atom) + F[C](F)OC1=CCC1; 534.5
C-O: F[C](F)F + [O]C1=CCC1; 308.4
C-O: [O]C(F)(F)F + [C]1=CCC1; 475.0
C-H: FC(F)(F)OC1=[C]CC1 + [H] (hydrogen atom); 483.1
C-H: FC(F)(F)OC1=C[CH]C1 + [H] (hydrogen atom); 392.2
C-H: FC(F)(F)OC1=CC[CH]1 + [H] (hydrogen atom); 386.4

### FC(F)(F)OC1C=CC1

C-F: [F] (fluorine atom) + F[C](F)OC1C=CC1; 535.8
C-O: F[C](F)F + [O]C1C=CC1; 434.9
C-O: [O]C(F)(F)F + [CH]1C=CC1; 382.0
C-H: FC(F)(F)O[C]1C=CC1 + [H] (hydrogen atom); 385.8
C-H: FC(F)(F)OC1[C]=CC1 + [H] (hydrogen atom); 475.8
C-H: FC(F)(F)OC1C=[C]C1 + [H] (hydrogen atom); 472.1
C-H: FC(F)(F)OC1[CH]C=C1 + [H] (hydrogen atom); 384.7